Calculated positions (Å) and forces (eV/Å, ±0.009), distorted molecules. Atoms in the order of the SMILES, hydrogens last

**Cc1ccc([C@@H]2CC[C@H]2S(C)(=O)=O)cc1**

Energy above the relaxed shape: 0.710 eV

31
positions, forces
C -4.197 1.608 -0.917 -0.265 0.143 -0.444
C -2.828 0.990 -0.842 -2.784 -2.415 4.610
C -2.617 0.010 0.225 1.479 0.442 -2.252
C -1.356 -0.639 0.279 -2.232 0.941 0.792
C -0.313 -0.292 -0.557 -0.247 0.594 -0.970
C 1.005 -0.940 -0.462 1.287 0.342 0.128
C 1.157 -2.466 -0.383 -0.940 -1.090 -0.811
C 2.302 -2.267 0.618 0.001 -2.644 1.334
C 1.765 -0.901 0.934 -1.864 -0.221 -0.148
S 2.918 0.340 1.162 1.825 0.757 3.480
C 1.946 1.800 1.253 -0.052 0.347 1.523
O 3.564 0.138 2.477 -1.218 0.229 -1.941
O 3.773 0.444 0.032 0.325 -0.071 -1.087
C -0.559 0.693 -1.517 0.185 -1.096 0.973
C -1.801 1.288 -1.609 1.712 2.435 -3.309
H -4.651 1.807 0.075 0.480 -0.043 -0.552
H -4.906 0.955 -1.459 0.373 0.211 0.213
H -4.110 2.532 -1.492 -0.311 0.068 0.178
H -3.430 -0.269 0.878 0.044 0.015 0.097
H -1.246 -1.352 1.062 0.325 -0.587 0.371
H 1.722 -0.556 -1.227 -0.574 -0.139 0.508
H 0.250 -2.922 0.090 0.809 0.355 -0.271
H 1.333 -3.008 -1.355 -0.009 0.574 1.051
H 2.375 -3.035 1.461 -0.118 1.233 -1.015
H 3.253 -2.244 0.135 0.651 0.213 -0.389
H 1.051 -0.914 1.789 0.533 0.142 -0.567
H 1.274 1.762 2.132 0.324 -0.217 -0.524
H 1.385 1.924 0.360 -0.408 0.159 -0.796
H 2.635 2.633 1.429 -0.009 -0.244 -0.269
H 0.222 0.936 -2.189 0.589 0.403 -0.580
H -1.927 2.091 -2.382 0.087 -0.835 0.663

**CC(C)(C)COS(=O)(=O)c1ccccc1**

Energy above the relaxed shape: 1.764 eV

31
positions, forces
C 1.716 2.615 -0.862 0.084 -2.303 0.941
C 1.537 0.996 -1.100 -3.788 5.772 -0.190
C 2.088 0.300 0.019 -1.026 -2.127 3.396
C 2.145 0.687 -2.336 1.800 -1.553 -4.979
C -0.048 0.895 -1.276 2.664 -3.350 5.132
O -0.228 -0.576 -1.511 -0.849 1.314 0.119
S -1.690 -1.116 -1.211 -1.698 4.239 0.246
O -2.681 -0.118 -1.641 1.777 -1.628 0.655
O -1.656 -2.391 -1.750 -0.258 -2.654 -0.778
C -1.777 -1.182 0.572 1.548 -2.649 -1.453
C -2.449 -0.275 1.303 -1.983 1.804 -0.624
C -2.457 -0.390 2.693 -0.443 0.929 -0.832
C -1.734 -1.357 3.266 2.137 -1.677 -0.536
C -0.917 -2.276 2.503 -1.906 0.071 1.727
C -1.067 -2.309 1.143 0.532 2.386 0.272
H 1.246 2.855 0.094 0.129 0.109 -0.014
H 1.249 3.188 -1.620 -0.423 0.438 -0.889
H 2.774 2.856 -0.819 0.091 0.009 0.018
H 3.142 0.526 0.199 -0.109 -0.358 -0.282
H 1.535 0.587 0.980 0.717 -0.292 -1.124
H 1.850 -0.795 -0.113 0.857 0.867 0.289
H 2.081 -0.380 -2.627 -0.370 0.281 0.345
H 1.779 1.230 -3.272 0.239 -0.354 1.451
H 3.222 0.818 -2.318 0.298 0.423 0.130
H -0.507 1.079 -0.229 0.454 0.134 -1.837
H -0.444 1.453 -2.030 -1.068 1.342 -2.062
H -3.084 0.501 0.782 1.029 -0.894 0.611
H -2.962 0.325 3.300 -0.446 0.328 0.208
H -1.664 -1.364 4.312 0.079 -0.285 1.290
H -0.391 -3.024 3.099 0.141 0.201 -0.580
H -0.384 -2.898 0.573 -0.213 -0.522 -0.652

**COC/C=C\OCF**

Energy above the relaxed shape: 0.808 eV

17
positions, forces
C -0.279 -0.416 -2.296 3.229 -6.566 -0.482
O -0.782 0.709 -2.137 -4.084 9.953 2.080
C -0.462 1.448 -0.886 0.274 -1.546 -0.686
C -1.113 0.777 0.285 -0.048 0.093 -0.149
C -0.466 0.105 1.232 0.130 -0.036 -0.032
O 0.905 0.016 1.251 -0.108 0.047 -0.020
C 1.402 -0.948 2.099 0.042 -0.076 0.040
F 1.204 -2.203 1.569 -0.003 0.027 0.008
H -0.623 -0.785 -3.257 0.147 -0.460 -0.163
H 0.814 -0.356 -2.301 0.479 -0.548 -0.092
H -0.586 -1.111 -1.511 0.168 -0.679 0.070
H 0.625 1.421 -0.780 -0.016 0.036 0.034
H -0.779 2.488 -0.945 -0.202 -0.266 -0.603
H -2.191 0.813 0.354 0.016 0.003 0.010
H -0.971 -0.395 2.050 -0.015 0.003 0.000
H 2.471 -0.783 2.185 -0.018 0.008 -0.004
H 0.901 -0.931 3.068 0.007 0.009 -0.012

**CS(=O)(=O)[C@@H](C=O)CCO**

Energy above the relaxed shape: 6.513 eV

20
positions, forces
C 0.719 -1.662 -1.121 -17.934 -8.696 -5.226
S -0.755 -0.346 -1.284 2.294 -6.245 -2.421
O -0.064 0.578 -2.138 -1.472 2.056 -0.374
O -1.953 -1.152 -1.750 2.469 3.094 1.768
C -0.860 0.253 0.447 -0.884 -4.913 -1.337
C -1.845 -0.582 1.094 1.403 -7.730 3.062
O -1.299 -1.553 1.737 -1.724 2.465 -0.846
C 0.281 0.541 1.175 5.601 3.441 3.237
C 1.217 1.784 0.439 0.467 -5.749 0.704
O 2.044 1.243 -0.598 -1.173 0.991 0.851
H 0.078 -2.155 -0.337 1.940 -0.699 -0.508
H 0.775 -2.270 -2.173 -0.516 1.612 2.761
H 1.439 -1.258 -0.930 14.244 8.036 4.249
H -1.415 0.946 0.219 -5.062 8.816 -2.319
H -2.925 -0.830 0.983 0.415 1.725 -0.526
H 0.830 -0.420 1.298 0.185 1.142 0.360
H 0.071 1.061 2.274 0.082 -1.734 -2.720
H 1.883 2.218 1.070 1.627 0.786 2.570
H 0.569 2.515 0.180 -2.263 2.183 -1.569
H 1.345 1.214 -1.238 0.301 -0.581 -1.720

**O=N[C@@H](CC(F)(F)F)[C@H]1CO1**

Energy above the relaxed shape: 5.017 eV

17
positions, forces
O 1.796 1.241 -1.168 0.585 1.949 -1.773
N 1.668 0.447 -0.319 0.812 -2.336 2.158
C 0.253 0.135 -0.043 -0.270 9.607 -2.805
C -0.141 -1.158 -0.074 5.137 -9.388 -4.186
C -0.005 -1.759 -1.556 -2.857 2.347 -4.392
F 1.146 -1.402 -2.294 -2.610 -1.182 1.975
F -0.408 -3.016 -1.901 1.882 1.407 1.723
F -1.195 -1.042 -2.262 2.928 -0.802 1.302
C -0.171 0.688 1.230 6.631 -3.101 2.974
C -0.642 1.919 1.660 -1.242 6.513 1.260
O -1.442 0.766 1.464 -5.170 0.437 1.056
H -0.212 1.109 -0.755 0.180 -3.522 0.818
H 0.778 -2.020 0.332 -2.984 2.651 0.212
H -1.126 -1.384 -0.045 -3.045 -0.655 1.825
H 0.396 0.178 2.041 -0.165 -0.045 -0.154
H -0.563 2.494 2.736 0.046 -2.470 -2.316
H -0.839 2.777 0.949 0.143 -1.408 0.325

**N#Cc1ccc(/C=C/CC=O)cc1**

Energy above the relaxed shape: 0.348 eV

22
positions, forces
N 0.302 -5.601 1.695 0.013 -0.094 -0.053
C 0.309 -4.524 1.268 -0.037 0.175 0.169
C 0.310 -3.176 0.797 -0.070 1.290 -0.693
C -0.466 -2.177 1.414 -0.126 -0.730 0.496
C -0.512 -0.867 0.951 1.810 -2.216 -1.602
C 0.248 -0.562 -0.184 0.671 0.891 -0.307
C 0.311 0.827 -0.723 0.235 -1.616 -0.195
C -0.057 1.903 -0.068 -0.617 1.303 0.733
C -0.015 3.288 -0.643 1.048 -0.827 0.551
C -1.297 3.984 -0.578 -0.428 3.009 -0.227
O -2.283 3.641 -0.001 -0.790 -0.897 0.438
C 1.063 -1.544 -0.810 -1.414 1.879 -0.029
C 1.051 -2.808 -0.353 0.308 -2.558 0.856
H -1.052 -2.476 2.274 -0.016 0.130 0.008
H -1.106 -0.162 1.402 -1.263 1.443 0.977
H 0.724 0.933 -1.713 0.107 -0.040 -0.248
H -0.493 1.834 0.922 0.120 -0.046 0.008
H 0.746 3.926 -0.145 -0.417 -0.229 -0.138
H 0.269 3.253 -1.672 0.363 -0.004 -0.834
H -1.309 5.047 -1.027 0.253 -1.172 0.107
H 1.558 -1.284 -1.726 0.344 0.062 -0.099
H 1.621 -3.591 -0.852 -0.095 0.247 0.081